**Computed proton affinities (gas phase, 298.15 K, ±0.03 eV)**

C=C(C)C(CN)COc1ccccc1

| ion formed | atom | proton affinity (eV) |
| --- | --- | --- |
| C=C(C)C(C[NH3+])COc1ccccc1 | N | 10.019 |

C=C(C)C(CN)Cc1ccc(C)cc1

| ion formed | atom | proton affinity (eV) |
| --- | --- | --- |
| C=C(C)C(C[NH3+])Cc1ccc(C)cc1 | N | 9.943 |